Relaxed molecules, computed positions (Å). Atoms in the order of the SMILES, hydrogens last

atom x y z
C1 -2.403 2.517 0.625
N2 -1.672 1.277 0.832
C3 -0.948 0.815 -0.113
C4 -0.794 1.486 -1.462
C5 0.271 2.557 -1.523
C6 0.894 3.152 -0.341
O7 1.590 2.180 -1.128
C8 -0.256 -0.480 0.127
C9 -0.719 -1.325 1.141
C10 -0.096 -2.536 1.388
C11 1.009 -2.913 0.627
C12 1.652 -4.245 0.867
F13 1.031 -5.224 0.189
F14 1.617 -4.592 2.159
F15 2.933 -4.262 0.485
C16 1.484 -2.082 -0.378
C17 0.849 -0.871 -0.629
H18 -1.783 3.316 0.215
H19 -3.239 2.355 -0.061
H20 -2.809 2.847 1.576
H21 -0.577 0.743 -2.229
H22 -1.745 1.948 -1.732
H23 0.249 3.155 -2.428
H24 1.294 4.156 -0.402
H25 0.601 2.808 0.643
H26 -1.570 -1.011 1.726
H27 -0.459 -3.186 2.171
H28 2.349 -2.371 -0.954
H29 1.247 -0.216 -1.390

Bonds of each atom but hydrogen, with their lengths:
C1: N2 1.454, H18 1.091, H19 1.093, H20 1.085
N2: C1 1.454, C3 1.277
C3: N2 1.277, C4 1.515, C8 1.488
C4: C3 1.515, C5 1.512, H21 1.090, H22 1.091
C5: C4 1.512, C6 1.463, O7 1.428, H23 1.085
C6: C5 1.463, O7 1.431, H24 1.082, H25 1.083
O7: C5 1.428, C6 1.431
C8: C3 1.488, C9 1.399, C17 1.395
C9: C8 1.399, C10 1.384, H26 1.079
C10: C9 1.384, C11 1.394, H27 1.080
C11: C10 1.394, C12 1.498, C16 1.388
C12: C11 1.498, F13 1.343, F14 1.338, F15 1.337
F13: C12 1.343
F14: C12 1.338
F15: C12 1.337
C16: C11 1.388, C17 1.390, H28 1.079
C17: C8 1.395, C16 1.390, H29 1.080

Double bond: N2=C3
Aromatic bonds: C8:C9, C8:C17, C9:C10, C10:C11, C11:C16, C16:C17

SMILES: C/N=C(\C[C@H]1CO1)c1ccc(C(F)(F)F)cc1

---

atom x y z
C1 1.249 -2.601 -1.475
S2 0.494 -1.760 -2.875
C3 1.641 -0.388 -3.041
S4 1.749 0.769 -1.642
S5 -0.084 1.639 -1.622
C6 -1.042 0.600 -0.475
C7 -0.504 0.607 0.933
C8 -0.543 1.919 1.745
C9 -0.903 1.078 2.990
C10 -1.358 -0.053 2.042
H11 0.621 -3.458 -1.243
H12 1.289 -1.938 -0.612
H13 2.249 -2.947 -1.725
H14 1.343 0.161 -3.931
H15 2.660 -0.757 -3.175
H16 -2.040 1.046 -0.505
H17 -1.102 -0.405 -0.891
H18 0.506 0.193 0.943
H19 -1.382 2.541 1.429
H20 0.357 2.527 1.775
H21 -0.011 0.793 3.545
H22 -1.637 1.483 3.683
H23 -2.421 0.032 1.810
H24 -1.134 -1.080 2.316

Bonds of each atom but hydrogen, with their lengths:
C1: S2 1.799, H11 1.088, H12 1.089, H13 1.087
S2: C1 1.799, C3 1.796
C3: S2 1.796, S4 1.819, H14 1.087, H15 1.092
S4: C3 1.819, S5 2.029
S5: S4 2.029, C6 1.820
C6: S5 1.820, C7 1.507, H16 1.094, H17 1.089
C7: C6 1.507, C8 1.543, C10 1.548, H18 1.092
C8: C7 1.543, C9 1.545, H19 1.091, H20 1.087
C9: C8 1.545, C10 1.544, H21 1.089, H22 1.088
C10: C7 1.548, C9 1.544, H23 1.091, H24 1.086

SMILES: CSCSSCC1CCC1

---

atom x y z
N1 -0.664 -2.889 -1.831
C2 -0.122 -2.160 -1.115
C3 0.536 -1.217 -0.233
C4 1.917 -0.668 -0.709
O5 2.973 -1.155 -0.982
N6 1.435 0.609 -0.676
C7 0.058 0.260 -0.326
C8 -0.440 0.865 0.944
C9 -1.866 1.123 1.132
O10 -0.962 2.186 0.816
H11 0.578 -1.603 0.784
H12 1.852 1.480 -0.961
H13 -0.651 0.436 -1.135
H14 0.189 0.716 1.816
H15 -2.558 0.865 0.340
H16 -2.271 1.152 2.134

Bonds of each atom but hydrogen, with their lengths:
N1: C2 1.157
C2: N1 1.157, C3 1.449
C3: C2 1.449, C4 1.560, C7 1.555, H11 1.089
C4: C3 1.560, O5 1.195, N6 1.365
O5: C4 1.195
N6: C4 1.365, C7 1.463, H12 1.007
C7: C3 1.555, N6 1.463, C8 1.492, H13 1.090
C8: C7 1.492, C9 1.461, O10 1.426, H14 1.085
C9: C8 1.461, O10 1.431, H15 1.083, H16 1.081
O10: C8 1.426, C9 1.431

Double bond: C4=O5
Triple bond: N1#C2

SMILES: N#C[C@H]1C(=O)N[C@@H]1[C@@H]1CO1

---

atom x y z
C1 -2.250 2.424 1.869
C2 -0.982 2.020 1.845
C3 -0.352 1.287 0.696
C4 0.660 2.159 -0.029
O5 1.639 2.558 0.900
C6 2.619 3.372 0.296
O7 -1.296 0.898 -0.287
C8 -1.977 -0.292 0.044
C9 -1.238 -1.536 -0.335
C10 -0.093 -1.552 -1.018
C11 0.625 -2.787 -1.387
O12 1.671 -2.795 -1.992
O13 0.002 -3.907 -0.980
C14 0.688 -5.115 -1.321
H15 -2.645 2.965 2.717
H16 -2.913 2.230 1.039
H17 -0.319 2.233 2.674
H18 0.177 0.406 1.078
H19 1.112 1.591 -0.850
H20 0.143 3.028 -0.453
H21 3.135 2.836 -0.505
H22 2.173 4.280 -0.119
H23 3.335 3.642 1.065
H24 -2.211 -0.318 1.114
H25 -2.931 -0.268 -0.488
H26 -1.688 -2.472 -0.030
H27 0.379 -0.639 -1.348
H28 1.671 -5.135 -0.859
H29 0.800 -5.197 -2.398
H30 0.068 -5.918 -0.937

Bonds of each atom but hydrogen, with their lengths:
C1: C2 1.331, H15 1.081, H16 1.080
C2: C1 1.331, C3 1.501, H17 1.083
C3: C2 1.501, C4 1.520, O7 1.417, H18 1.096
C4: C3 1.520, O5 1.407, H19 1.096, H20 1.096
O5: C4 1.407, C6 1.410
C6: O5 1.410, H21 1.093, H22 1.093, H23 1.085
O7: C3 1.417, C8 1.410
C8: O7 1.410, C9 1.496, H24 1.096, H25 1.093
C9: C8 1.496, C10 1.333, H26 1.082
C10: C9 1.333, C11 1.475, H27 1.079
C11: C10 1.475, O12 1.208, O13 1.345
O12: C11 1.208
O13: C11 1.345, C14 1.430
C14: O13 1.430, H28 1.086, H29 1.086, H30 1.085

Double bonds: C1=C2, C9=C10, C11=O12

SMILES: C=C[C@H](COC)OC/C=C/C(=O)OC